Reaction energies, calculated (isolated molecules, 298.15 K, machine-learned potential, ±0.5 kcal/mol)

reaction: type; reaction enthalpy (kcal/mol); Gibbs energy of reaction (kcal/mol)
C=CC=CCN + ClCl = C=CC=CC(N)Cl + Cl: chlorination of a saturated carbon; -35.2; -34.4
C=CC=CCN + C=CC=C = C=CC1CC=CCC1CN: Diels-Alder reaction with 1,3-butadiene; -35.2; -20.3
C=CC=CCN + Br = CC(Br)C=CCN: addition of hydrogen bromide to the C=C bond; -15.4; -4.9
C=CC=CCN + [H][H] = CCC=CCN: hydrogenation of the C=C bond; -26.1; -17.8
C=CC=CCN + Cl = NCC=CCCCl: addition of hydrogen chloride to the C=C bond; -10.7; -0.3
C=CC=CCN + Br = C=CCC(Br)CN: addition of hydrogen bromide to the C=C bond; -14.5; -3.7
C=CC=CCN + BrBr = C=CC(Br)C(Br)CN: addition of bromine to the C=C bond; -24.8; -13.4
C=CC=CCN + C = C=CC + C=CCN: exchange of groups with methane; 8.3; 6.6